Calculated conformers (isolated molecules, atoms numbered as in the SMILES, hydrogens last, from a machine-learned potential, ±0.4 kJ/mol)

C[Si](C)(C)[C@H]1NC[C@H](NN)C[C@H](C(=O)O)[C@@H]1C(F)(F)F:

conformer: shape | ΔE (kJ/mol)
1: C1-Si2-C5-N6 52°; C7-C8-N9-N10 167°; C8-N9-N10-H36 -30°; C11-C12-C13-O14 6°; C12-C13-O15-H41 -178° | 0.0
2: C1-Si2-C5-N6 52°; C7-C8-N9-N10 76°; C8-N9-N10-H36 -89°; C11-C12-C13-O14 -171°; C12-C13-O15-H41 178° | 0.3
3: C1-Si2-C5-N6 52°; C7-C8-N9-N10 59°; C8-N9-N10-H36 149°; C11-C12-C13-O14 -171°; C12-C13-O15-H41 178° | 2.4
4: C1-Si2-C5-N6 52°; C7-C8-N9-N10 168°; C8-N9-N10-H36 153°; C11-C12-C13-O14 4°; C12-C13-O15-H41 -178° | 4.7
5: C1-Si2-C5-N6 50°; C7-C8-N9-N10 -68°; C8-N9-N10-H36 -30°; C11-C12-C13-O14 -166°; C12-C13-O15-H41 177° | 5.5

C[Si](C)(C)[C@H]1NC[C@H](NN)C[C@@H](C(=O)O)[C@H]1C(F)(F)F:

1: C1-Si2-C5-N6 173°; C7-C8-N9-N10 71°; C8-N9-N10-H36 31°; C11-C12-C13-O14 -91°; C12-C13-O15-H41 -4°; hydrogen bond O15-H···N6 1.76 Å | 0.0
2: C1-Si2-C5-N6 43°; C7-C8-N9-N10 168°; C8-N9-N10-H36 -30°; C11-C12-C13-O14 -112°; C12-C13-O15-H41 13°; hydrogen bond O15-H···N6 1.69 Å | 6.5
3: C1-Si2-C5-N6 159°; C7-C8-N9-N10 77°; C8-N9-N10-H36 29°; C11-C12-C13-O14 43°; C12-C13-O15-H41 -180°; hydrogen bond N6-H···O14 2.18 Å | 11.5
4: C1-Si2-C5-N6 -78°; C7-C8-N9-N10 -67°; C8-N9-N10-H36 -33°; C11-C12-C13-O14 -113°; C12-C13-O15-H41 14°; hydrogen bond O15-H···N6 1.68 Å | 12.8
5: C1-Si2-C5-N6 43°; C7-C8-N9-N10 68°; C8-N9-N10-H36 -31°; C11-C12-C13-O14 44°; C12-C13-O15-H41 180°; hydrogen bond N6-H···O14 2.15 Å | 14.8

CC(C)(C)[C@H]1NC(=O)[C@H]1Oc1ccccc1:

1: C1-C2-C5-N6 -173°; C7-C9-O10-C11 -87°; C9-O10-C11-C12 26° | 0.0
2: C1-C2-C5-N6 69°; C7-C9-O10-C11 -157°; C9-O10-C11-C12 164° | 4.9

CC(C)(C)[C@H]1NC(=O)[C@@H]1Oc1ccccc1:

1: C1-C2-C5-N6 70°; C7-C9-O10-C11 89°; C9-O10-C11-C12 -27° | 0.0
2: C1-C2-C5-N6 -52°; C7-C9-O10-C11 -55°; C9-O10-C11-C12 -111° | 8.1
3: C1-C2-C5-N6 -175°; C7-C9-O10-C11 -179°; C9-O10-C11-C12 -66° | 11.5

N#Cc1ccc([C@](O)(C#N)Cc2cccs2)cc1:

1: C5-C6-C7-O8 -38°; C6-C7-O8-H21 -61°; C6-C7-C11-C12 55°; C7-C11-C12-C13 79° | 0.0
2: C5-C6-C7-O8 160°; C6-C7-O8-H21 169°; C6-C7-C11-C12 -177°; C7-C11-C12-C13 -85° | 0.4
3: C5-C6-C7-O8 150°; C6-C7-O8-H21 -65°; C6-C7-C11-C12 54°; C7-C11-C12-C13 -95° | 3.0

C#CN1CCC(F)CC1:

1: differs in other angles | 0.0
2: differs in other angles | 0.1
3: differs in other angles | 25.4
4: differs in other angles | 26.1